## Conformers, computed (gas phase, atoms numbered as in the SMILES, hydrogens last, ±0.4 kJ/mol)

### O=C(OCBr)OCOC(F)(F)F

| conformer | shape | relative energy (kJ/mol) |
| --- | --- | --- |
| 1 | O1-C2-O3-C4 5°; C2-O3-C4-Br5 83°; O1-C2-O6-C7 4°; C2-O6-C7-O8 82°; O6-C7-O8-C9 86° | 0.00 |
| 2 | O1-C2-O3-C4 5°; C2-O3-C4-Br5 83°; O1-C2-O6-C7 5°; C2-O6-C7-O8 81°; O6-C7-O8-C9 -157° | 6.05 |
| 3 | O1-C2-O3-C4 -5°; C2-O3-C4-Br5 -83°; O1-C2-O6-C7 1°; C2-O6-C7-O8 178°; O6-C7-O8-C9 -91° | 6.88 |
| 4 | O1-C2-O3-C4 -3°; C2-O3-C4-Br5 -83°; O1-C2-O6-C7 5°; C2-O6-C7-O8 84°; O6-C7-O8-C9 -155° | 7.33 |
| 5 | O1-C2-O3-C4 1°; C2-O3-C4-Br5 179°; O1-C2-O6-C7 -1°; C2-O6-C7-O8 -178°; O6-C7-O8-C9 89° | 16.85 |

16
O=C(OCBr)OCOC(F)(F)F conformer 1, 0.00 kJ/mol
O -0.45 0.19 -1.69
C -0.84 0.19 -0.56
O -1.84 0.94 -0.07
C -2.52 1.71 -1.03
Br -3.87 0.67 -1.94
O -0.38 -0.56 0.45
C 0.74 -1.35 0.12
O 1.93 -0.59 0.18
C 2.51 -0.51 1.40
F 2.90 -1.71 1.84
F 3.57 0.26 1.29
F 1.70 0.00 2.32
H -3.04 2.49 -0.49
H -1.85 2.09 -1.79
H 0.67 -1.70 -0.90
H 0.76 -2.16 0.84

16
O=C(OCBr)OCOC(F)(F)F conformer 2, 6.05 kJ/mol
O -0.16 -0.54 -1.15
C 0.64 -0.74 -0.29
O 1.30 -1.89 -0.07
C 1.07 -2.90 -1.02
Br 2.19 -2.66 -2.58
O 1.06 0.13 0.63
C 0.39 1.36 0.61
O -0.83 1.17 1.32
C -1.81 2.03 1.00
F -1.43 3.30 1.19
F -2.19 1.93 -0.27
F -2.85 1.78 1.78
H 0.05 -2.89 -1.36
H 1.36 -3.83 -0.55
H 0.18 1.68 -0.41
H 1.02 2.06 1.15

16
O=C(OCBr)OCOC(F)(F)F conformer 3, 6.88 kJ/mol
O 1.41 1.24 0.29
C 1.01 0.12 0.50
O 1.77 -0.95 0.75
C 3.16 -0.73 0.66
Br 3.77 -0.86 -1.18
O -0.26 -0.26 0.54
C -1.17 0.81 0.28
O -2.45 0.26 0.31
C -2.93 -0.18 -0.88
F -3.07 0.82 -1.75
F -2.14 -1.08 -1.45
F -4.11 -0.71 -0.66
H 3.42 0.26 1.01
H 3.64 -1.53 1.21
H -0.94 1.26 -0.69
H -1.11 1.54 1.07

16
O=C(OCBr)OCOC(F)(F)F conformer 4, 7.33 kJ/mol
O -0.09 -0.05 1.34
C -0.88 -0.40 0.52
O -1.74 -1.42 0.62
C -1.63 -2.16 1.81
Br -0.23 -3.50 1.69
O -1.09 0.17 -0.68
C -0.21 1.21 -0.99
O 0.96 0.61 -1.53
C 2.08 1.35 -1.40
F 2.43 1.55 -0.13
F 3.06 0.71 -2.01
F 1.94 2.56 -1.96
H -1.38 -1.53 2.65
H -2.56 -2.69 1.93
H 0.04 1.79 -0.10
H -0.70 1.81 -1.75

### C=C(CO/C=C/CN)C(F)F

| conformer | shape | relative energy (kJ/mol) |
| --- | --- | --- |
| 1 | C1-C2-C3-O4 122°; C2-C3-O4-C5 179°; C3-O4-C5-C6 0°; C5-C6-C7-N8 113°; C6-C7-N8-H20 65° | 0.00 |
| 2 | C1-C2-C3-O4 -9°; C2-C3-O4-C5 -81°; C3-O4-C5-C6 4°; C5-C6-C7-N8 -120°; C6-C7-N8-H20 64° | 0.02 |
| 3 | C1-C2-C3-O4 124°; C2-C3-O4-C5 179°; C3-O4-C5-C6 1°; C5-C6-C7-N8 11°; C6-C7-N8-H20 -173° | 2.77 |
| 4 | C1-C2-C3-O4 -7°; C2-C3-O4-C5 179°; C3-O4-C5-C6 1°; C5-C6-C7-N8 115°; C6-C7-N8-H20 -52° | 3.31 |
| 5 | C1-C2-C3-O4 -122°; C2-C3-O4-C5 -178°; C3-O4-C5-C6 0°; C5-C6-C7-N8 2°; C6-C7-N8-H20 58° | 3.97 |

### C=C(CO/C=C\CN)C(F)F

| conformer | shape | relative energy (kJ/mol) |
| --- | --- | --- |
| 1 | C1-C2-C3-O4 6°; C2-C3-O4-C5 79°; C3-O4-C5-C6 -156°; C5-C6-C7-N8 92°; C6-C7-N8-H20 177° | 0.00 |
| 2 | C1-C2-C3-O4 -126°; C2-C3-O4-C5 69°; C3-O4-C5-C6 -156°; C5-C6-C7-N8 133°; C6-C7-N8-H20 -65° | 1.92 |
| 3 | C1-C2-C3-O4 1°; C2-C3-O4-C5 -177°; C3-O4-C5-C6 -172°; C5-C6-C7-N8 -111°; C6-C7-N8-H20 55° | 2.43 |
| 4 | C1-C2-C3-O4 -1°; C2-C3-O4-C5 180°; C3-O4-C5-C6 170°; C5-C6-C7-N8 -114°; C6-C7-N8-H20 -60° | 2.49 |
| 5 | C1-C2-C3-O4 125°; C2-C3-O4-C5 169°; C3-O4-C5-C6 163°; C5-C6-C7-N8 -130°; C6-C7-N8-H20 -177° | 3.54 |